## Computed tautomeric equilibria (isolated molecules, 298.15 K, machine-learned potential, ±3 kJ/mol)

| tautomer A | tautomer B | ΔH (A to B) (kJ/mol) | ΔG (A to B) (kJ/mol) |
| --- | --- | --- | --- |
| CC(O)=Nc1cccc(C(=O)OCC(C)C)c1 | CC(=O)Nc1cccc(C(=O)OCC(C)C)c1 | -42.1 | -44.2 |
| C=C(O)Nc1cccc(C(=O)OCC(C)C)c1 | CC(=O)Nc1cccc(C(=O)OCC(C)C)c1 | -102.9 | -105.6 |